## Conformers of NC[C@H](O)[C@@H](O)CC(F)F (computed, gas phase, atoms numbered as in the SMILES, hydrogens last, from a machine-learned potential, ±0.1 kcal/mol)

conformer: shape | energy above the lowest (kcal/mol)
1: H11-N1-C2-C3 -77°; N1-C2-C3-O4 62°; C2-C3-O4-H16 -96°; C2-C3-C5-O6 74°; C3-C5-O6-H18 -54°; hydrogen bond O4-H···O6 2.14 Å; hydrogen bond O6-H···N1 1.97 Å | 0.00
2: H11-N1-C2-C3 -163°; N1-C2-C3-O4 41°; C2-C3-O4-H16 -19°; C2-C3-C5-O6 65°; C3-C5-O6-H18 53°; hydrogen bond O4-H···N1 2.01 Å | 1.41
3: H11-N1-C2-C3 -81°; N1-C2-C3-O4 -51°; C2-C3-O4-H16 34°; C2-C3-C5-O6 57°; C3-C5-O6-H18 53°; hydrogen bond O4-H···N1 2.11 Å | 2.18
4: H11-N1-C2-C3 -75°; N1-C2-C3-O4 62°; C2-C3-O4-H16 -98°; C2-C3-C5-O6 74°; C3-C5-O6-H18 -55°; hydrogen bond O4-H···O6 2.13 Å; hydrogen bond O6-H···N1 1.98 Å | 3.11
5: H11-N1-C2-C3 -165°; N1-C2-C3-O4 -179°; C2-C3-O4-H16 175°; C2-C3-C5-O6 -71°; C3-C5-O6-H18 49°; hydrogen bond O6-H···N1 1.97 Å | 3.55